Enthalpies of isomers, computed (isolated molecules, 298.15 K):

C5H8O5S (±0.009 eV)

{"isomer": "CS(=O)(=O)[C@@H](O)/C=C/C(=O)O", "delta_h_relative_to_the_lowest_isomer_listed_ev": 0.000}
{"isomer": "CS(=O)(=O)[C@@H](O)/C=C\\C(=O)O", "delta_h_relative_to_the_lowest_isomer_listed_ev": 0.060}

C6H14NO2P (±0.009 eV)

{"isomer": "CO[C@@H]1NC[C@H](P(C)C)O1", "delta_h_relative_to_the_lowest_isomer_listed_ev": 0.000}
{"isomer": "CO[C@@H]1NC[C@@H](P(C)C)O1", "delta_h_relative_to_the_lowest_isomer_listed_ev": 0.014}

C5H8ClNO2 (±0.008 eV)

{"isomer": "CC(=O)O[C@@H]1C[N@@]1CCl", "delta_h_relative_to_the_lowest_isomer_listed_ev": 0.000}
{"isomer": "CC(=O)O[C@@H]1C[N@]1CCl", "delta_h_relative_to_the_lowest_isomer_listed_ev": 0.269}

C10H8N2O2S (±0.03 eV)

{"isomer": "O=C(O)Cc1ccnc(-c2cccs2)n1", "delta_h_relative_to_the_lowest_isomer_listed_ev": 0.000}
{"isomer": "O=C(O)Cc1nccc(-c2cccs2)n1", "delta_h_relative_to_the_lowest_isomer_listed_ev": 0.024}
{"isomer": "CC(=O)Oc1nccc(-c2cccs2)n1", "delta_h_relative_to_the_lowest_isomer_listed_ev": 0.326}
{"isomer": "CC(=O)Oc1ccnc(-c2cccs2)n1", "delta_h_relative_to_the_lowest_isomer_listed_ev": 0.330}
{"isomer": "COC(=O)c1nccc(-c2cccs2)n1", "delta_h_relative_to_the_lowest_isomer_listed_ev": 0.790}
{"isomer": "Nc1ccc(-c2ccc([N+](=O)[O-])cc2)s1", "delta_h_relative_to_the_lowest_isomer_listed_ev": 3.237}